## Bond dissociation enthalpies of CS(=O)(=O)c1ccc2c(Br)c[nH]c2c1, computed (isolated molecules, 298.15 K, machine-learned potential, ±0.6 kcal/mol)

bond,radicals formed,bond dissociation enthalpy (kcal/mol)
C-S,[CH3] (methyl radical) + O=[S](=O)c1ccc2c(Br)c[nH]c2c1,71.7
C-S,C[S](=O)=O + Brc1c[nH]c2c[c]ccc12,84.5
C-Br,CS(=O)(=O)c1ccc2[c]c[nH]c2c1 + [Br] (bromine atom),87.6
C-H,[CH2]S(=O)(=O)c1ccc2c(Br)c[nH]c2c1 + [H] (hydrogen atom),104.1
C-H,CS(=O)(=O)c1[c]cc2c(Br)c[nH]c2c1 + [H] (hydrogen atom),114.8
C-H,CS(=O)(=O)c1c[c]c2c(Br)c[nH]c2c1 + [H] (hydrogen atom),114.6
C-H,CS(=O)(=O)c1ccc2c(Br)[c][nH]c2c1 + [H] (hydrogen atom),120.9
N-H,CS(=O)(=O)c1ccc2c(c1)[N]C=C2Br + [H] (hydrogen atom),91.3
C-H,CS(=O)(=O)c1[c]c2[nH]cc(Br)c2cc1 + [H] (hydrogen atom),115.7